Computed proton affinities (gas phase, 298.15 K, from a machine-learned potential, ±2 kJ/mol):

**O=C(OCO)C(O)Cl**

ion formed          atom  proton affinity (kJ/mol)
OCOC(=[OH+])C(O)Cl  O     797.6
O=C([OH+]CO)C(O)Cl  O     720.6

**O=C(OCO)C(O)F**

ion formed         atom  proton affinity (kJ/mol)
OCOC(=[OH+])C(O)F  O     790.7
O=C([OH+]CO)C(O)F  O     716.1

**O=C(OCO)C(O)[N+](=O)[O-]**

ion formed                     atom  proton affinity (kJ/mol)
O=[N+]([O-])C(O)C(=[OH+])OCO   O     779.5
O=C(OC[OH2+])C(O)[N+](=O)[O-]  O     739.2
O=C(OCO)C([OH2+])[N+](=O)[O-]  O     730.0

**O=C(OCO)C(O)c1ccccc1**

ion formed                 atom  proton affinity (kJ/mol)
OCOC(=[OH+])C(O)c1ccccc1   O     847.9
O=C(OCO)C([OH2+])c1ccccc1  O     818.7
O=C([OH+]CO)C(O)c1ccccc1   O     774.7

**O=C(OCS)C(O)Br**

ion formed           atom  proton affinity (kJ/mol)
OC(Br)C(=[OH+])OCS   O     802.8
O=C(OC[SH2+])C(O)Br  S     747.0
O=C([OH+]CS)C(O)Br   O     726.6

**O=C(OCS)C(O)C(F)(F)F**

ion formed                 atom  proton affinity (kJ/mol)
OC(C(=[OH+])OCS)C(F)(F)F   O     796.2
O=C(OC[SH2+])C(O)C(F)(F)F  S     744.6
O=C([OH+]CS)C(O)C(F)(F)F   O     721.3

**O=C(OCS)C(O)Cc1ccccc1**

ion formed                  atom  proton affinity (kJ/mol)
OC(Cc1ccccc1)C(=[OH+])OCS   O     858.6
O=C(OCS)C([OH2+])Cc1ccccc1  O     838.4
O=C(OC[SH2+])C(O)Cc1ccccc1  S     810.0
O=C([OH+]CS)C(O)Cc1ccccc1   O     792.4

**O=C(OCS)C(O)Cl**

ion formed           atom  proton affinity (kJ/mol)
OC(Cl)C(=[OH+])OCS   O     798.4
O=C(OC[SH2+])C(O)Cl  S     752.0
O=C([OH+]CS)C(O)Cl   O     724.4

**O=C(OCS)C(O)F**

ion formed          atom  proton affinity (kJ/mol)
OC(F)C(=[OH+])OCS   O     792.2
O=C(OC[SH2+])C(O)F  S     739.2
O=C([OH+]CS)C(O)F   O     715.6

**O=C(OCS)C(O)S**

ion formed          atom  proton affinity (kJ/mol)
OC(S)C(=[OH+])OCS   O     819.0
O=C(OCS)C(O)[SH2+]  S     774.7
O=C(OC[SH2+])C(O)S  S     747.1
O=C([OH+]CS)C(O)S   O     744.1

**O=C(OCS)C(O)[N+](=O)[O-]**

ion formed                     atom  proton affinity (kJ/mol)
O=[N+]([O-])C(O)C(=[OH+])OCS   O     781.8
O=C(OC[SH2+])C(O)[N+](=O)[O-]  S     748.9
O=C(OCS)C([OH2+])[N+](=O)[O-]  O     735.6
O=C([OH+]CS)C(O)[N+](=O)[O-]   O     703.2

**O=C(OCS)C(O)c1ccccc1**

ion formed                 atom  proton affinity (kJ/mol)
OC(C(=[OH+])OCS)c1ccccc1   O     849.2
O=C(OCS)C([OH2+])c1ccccc1  O     820.7
O=C(OC[SH2+])C(O)c1ccccc1  S     785.0
O=C([OH+]CS)C(O)c1ccccc1   O     770.3